Enthalpies of homolysis, computed (gas phase, 298.15 K, ±2 kJ/mol):

**C=Cc1cccnc1C**

bond: radicals formed | enthalpy of homolysis (kJ/mol)
- C-C: vinyl radical, [CH]=C + Cc1[c]cccn1 | 481
- C-H: C=Cc1c[c]cnc1C + hydrogen atom, [H] | 474
- C-H: C=Cc1[c]ccnc1C + hydrogen atom, [H] | 467
- C-H: [CH]=Cc1cccnc1C + hydrogen atom, [H] | 465
- C-H: C=Cc1cc[c]nc1C + hydrogen atom, [H] | 449
- C-H: C=[C]c1cccnc1C + hydrogen atom, [H] | 425
- C-C: C=Cc1[c]nccc1 + methyl radical, [CH3] | 410
- C-H: [CH2]c1ncccc1C=C + hydrogen atom, [H] | 380

**C=Cc1ncccc1O**

- C-H: C=Cc1nc[c]cc1O + hydrogen atom, [H] | 474
- C-H: C=Cc1ncc[c]c1O + hydrogen atom, [H] | 471
- C-C: vinyl radical, [CH]=C + Oc1[c]nccc1 | 462
- C-O: C=Cc1[c]cccn1 + hydroxyl radical, [OH] | 461
- C-H: C=Cc1n[c]ccc1O + hydrogen atom, [H] | 451
- C-H: [CH]=Cc1ncccc1O + hydrogen atom, [H] | 449
- C-H: C=[C]c1ncccc1O + hydrogen atom, [H] | 430
- O-H: C=Cc1ncccc1[O] + hydrogen atom, [H] | 354

**2-acetylpyridine, CC(=O)c1ccccn1**

- C-H: CC(=O)c1[c]cccn1 + hydrogen atom, [H] | 481
- C-H: CC(=O)c1cc[c]cn1 + hydrogen atom, [H] | 475
- C-H: CC(=O)c1c[c]ccn1 + hydrogen atom, [H] | 469
- C-H: CC(=O)c1ccc[c]n1 + hydrogen atom, [H] | 451
- C-H: [CH2]C(=O)c1ccccn1 + hydrogen atom, [H] | 400
- C-C: acetyl radical, C[C]=O + [c]1ccccn1 | 393
- C-C: methyl radical, [CH3] + O=[C]c1ccccn1 | 371

**2-isopropylpyridine, CC(C)c1ccccn1**

- C-H: CC(C)c1cc[c]cn1 + hydrogen atom, [H] | 475
- C-H: CC(C)c1[c]cccn1 + hydrogen atom, [H] | 472
- C-H: CC(C)c1c[c]ccn1 + hydrogen atom, [H] | 467
- C-H: CC(C)c1ccc[c]n1 + hydrogen atom, [H] | 447
- C-H: [CH2]C(C)c1ccccn1 + hydrogen atom, [H] | 428
- C-C: isopropyl radical, C[CH]C + [c]1ccccn1 | 409
- C-H: C[C](C)c1ccccn1 + hydrogen atom, [H] | 362
- C-C: methyl radical, [CH3] + C[CH]c1ccccn1 | 323